Reaction thermochemistry (computed, isolated molecules, 298.15 K, from a machine-learned potential, ±0.6 kcal/mol):

| reaction | type | heat of reaction (kcal/mol) |
| --- | --- | --- |
| CC(=O)CCOC(=O)O + methanol, CO -> COC(=O)OCCC(C)=O + water, O | esterification with methanol | -4.6 |
| CC(=O)CCOC(=O)O + hydroxylamine, NO -> CC(CCOC(=O)O)=NO + water, O | oxime formation | -10.8 |
| CC(=O)CCOC(=O)O + chlorine, ClCl -> CC(=O)C(Cl)COC(=O)O + hydrogen chloride, Cl | chlorination of a saturated carbon | -26.4 |
| CC(=O)CCOC(=O)O + chlorine, ClCl -> CC(=O)CC(Cl)OC(=O)O + hydrogen chloride, Cl | chlorination of a saturated carbon | -29.5 |